Bond strengths of CSC1C=C1Br (calculated, gas phase, 298.15 K, from a machine-learned potential, ±1.8 kJ/mol)

bond  radicals formed       bond dissociation enthalpy (kJ/mol)
C-S   [CH3] + [S]C1C=C1Br   298.7
C-S   C[S] + BrC1=C[CH]1    310.5
C-Br  CSC1[C]=C1 + [Br]     312.4
C-H   [CH2]SC1C=C1Br + [H]  392.7
C-H   CS[C]1C=C1Br + [H]    398.3
C-H   CSC1[C]=C1Br + [H]    451.2